Computed conformers (gas phase, atoms numbered as in the SMILES, hydrogens last, ±0.004 eV)

**O=Cc1ccno1**

conformer  shape             ΔE (eV)
1          O1-C2-C3-C4 -1°   0.000
2          O1-C2-C3-C4 179°  0.063

**O=[N+]([O-])c1cc(B(O)O)on1**

conformer  shape                                                                   ΔE (eV)
1          O1-N2-C4-C5 179°; C5-C6-B7-O8 178°; C6-B7-O8-H13 0°; C6-B7-O9-H14 179°  0.000
2          O1-N2-C4-C5 179°; C5-C6-B7-O8 180°; C6-B7-O8-H13 180°; C6-B7-O9-H14 0°  0.122
3          O1-N2-C4-C5 -180°; C5-C6-B7-O8 179°; C6-B7-O8-H13 0°; C6-B7-O9-H14 0°   0.135

**O=[N+]([O-])c1cc(S)on1**

conformer  shape                               ΔE (eV)
1          O1-N2-C4-C5 0°; C5-C6-S7-H11 179°   0.000
2          O1-N2-C4-C5 -179°; C5-C6-S7-H11 0°  0.028

**O=[N+]([O-])c1ccc(-c2cc(B(O)O)no2)cc1**

conformer  shape                                                                                               ΔE (eV)
1          O1-N2-C4-C5 -180°; C6-C7-C8-C9 -6°; C9-C10-B11-O12 180°; C10-B11-O12-H21 0°; C10-B11-O13-H22 -180°  0.000
2          O1-N2-C4-C5 -179°; C6-C7-C8-C9 -6°; C9-C10-B11-O12 179°; C10-B11-O12-H21 0°; C10-B11-O13-H22 0°     0.154
3          O1-N2-C4-C5 -179°; C6-C7-C8-C9 -7°; C9-C10-B11-O12 -179°; C10-B11-O12-H21 180°; C10-B11-O13-H22 0°  0.231

**O=[N+]([O-])c1ccc(-c2cc(C3CC3)on2)cc1**

conformer  shape                                                   ΔE (eV)
1          O1-N2-C4-C5 0°; C6-C7-C8-C9 0°; C9-C10-C11-C12 -145°    0.000
2          O1-N2-C4-C5 -1°; C6-C7-C8-C9 -17°; C9-C10-C11-C12 144°  0.002
3          O1-N2-C4-C5 0°; C6-C7-C8-C9 -2°; C9-C10-C11-C12 -70°    0.041
4          O1-N2-C4-C5 -180°; C6-C7-C8-C9 0°; C9-C10-C11-C12 -34°  0.043

**O=[N+]([O-])c1ccc(-c2cc(C3CCC3)no2)cc1**

conformer  shape                                                       ΔE (eV)
1          O1-N2-C4-C5 179°; C6-C7-C8-C9 180°; C9-C10-C11-C12 52°      0.000
2          O1-N2-C4-C5 -178°; C6-C7-C8-C9 8°; C9-C10-C11-C12 -175°     0.017
3          O1-N2-C4-C5 179°; C6-C7-C8-C9 -180°; C9-C10-C11-C12 127°    0.031
4          O1-N2-C4-C5 -180°; C6-C7-C8-C9 -178°; C9-C10-C11-C12 -170°  0.040
5          O1-N2-C4-C5 -180°; C6-C7-C8-C9 168°; C9-C10-C11-C12 121°    0.059